**Bond dissociation enthalpies, calculated (isolated molecules, 298.15 K, some bonds left out, ±0.6 kcal/mol)**

C#Cc1coc(OC(C)=O)n1

| bond | radicals formed | bond dissociation enthalpy (kcal/mol) |
| --- | --- | --- |
| C-O | C#Cc1coc([O])n1 + acetyl radical (C[C]=O) | 62.8 |
| C-C | C#Cc1coc(O[C]=O)n1 + methyl radical ([CH3]) | 95.5 |
| C-H | C#Cc1coc(OC([CH2])=O)n1 + hydrogen atom ([H]) | 98.7 |
| C-O | C#Cc1co[c]n1 + CC([O])=O | 106.0 |
| C-H | C#Cc1[c]oc(OC(C)=O)n1 + hydrogen atom ([H]) | 122.3 |
| C-H | [C]#Cc1coc(OC(C)=O)n1 + hydrogen atom ([H]) | 130.6 |
| C-C | [C]#C + CC(=O)Oc1n[c]co1 | 145.0 |

COP(=O)(OC)OCC(O)CC(F)(F)F

| bond | radicals formed | bond dissociation enthalpy (kcal/mol) |
| --- | --- | --- |
| C-C | COP(=O)(OC)OC[CH]O + [CH2]C(F)(F)F | 85.4 |
| C-C | [CH2]OP(=O)(OC)OC + O[CH]CC(F)(F)F | 90.4 |
| C-H | COP(=O)(OC)OC[C](O)CC(F)(F)F + hydrogen atom ([H]) | 91.7 |
| C-O | methyl radical ([CH3]) + COP([O])(=O)OCC(O)CC(F)(F)F | 94.5 |
| C-O | COP([O])(=O)OC + [CH2]C(O)CC(F)(F)F | 96.5 |
| C-O | COP(=O)(OC)OC[CH]CC(F)(F)F + hydroxyl radical ([OH]) | 99.2 |
| C-H | COP(=O)(OC)O[CH]C(O)CC(F)(F)F + hydrogen atom ([H]) | 100.2 |
| C-H | [CH2]OP(=O)(OC)OCC(O)CC(F)(F)F + hydrogen atom ([H]) | 101.3 |
| C-C | [CH2]C(O)COP(=O)(OC)OC + F[C](F)F | 102.0 |
| C-H | COP(=O)(OC)OCC(O)[CH]C(F)(F)F + hydrogen atom ([H]) | 103.0 |
| O-H | COP(=O)(OC)OCC([O])CC(F)(F)F + hydrogen atom ([H]) | 112.1 |
| O-P | methoxy radical (C[O]) + CO[P](=O)OCC(O)CC(F)(F)F | 114.8 |
| O-P | CO[P](=O)OC + [O]CC(O)CC(F)(F)F | 116.2 |
| C-F | COP(=O)(OC)OCC(O)C[C](F)F + fluorine atom ([F]) | 128.4 |

COC(=O)C(C(=O)Oc1nsc(C#N)n1)N(C)C

| bond | radicals formed | bond dissociation enthalpy (kcal/mol) |
| --- | --- | --- |
| C-C | COC(=O)[CH]N(C)C + N#Cc1nc(O[C]=O)ns1 | 70.7 |
| C-N | COC(=O)[CH]C(=O)Oc1nsc(C#N)n1 + C[N]C | 73.0 |
| C-C | CO[C]=O + CN(C)[CH]C(=O)Oc1nsc(C#N)n1 | 73.3 |
| C-O | COC(=O)C([C]=O)N(C)C + N#Cc1nc([O])ns1 | 77.6 |
| C-H | COC(=O)[C](C(=O)Oc1nsc(C#N)n1)N(C)C + hydrogen atom ([H]) | 79.0 |
| C-N | C[N]C(C(=O)OC)C(=O)Oc1nsc(C#N)n1 + methyl radical ([CH3]) | 82.0 |
| C-H | [CH2]N(C)C(C(=O)OC)C(=O)Oc1nsc(C#N)n1 + hydrogen atom ([H]) | 95.3 |
| C-O | methoxy radical (C[O]) + CN(C)C([C]=O)C(=O)Oc1nsc(C#N)n1 | 100.0 |
| C-H | [CH2]OC(=O)C(C(=O)Oc1nsc(C#N)n1)N(C)C + hydrogen atom ([H]) | 100.2 |
| C-C | COC(=O)C(C(=O)Oc1n[c]sn1)N(C)C + [C]#N | 127.4 |

N#CC(Br)CF

| bond | radicals formed | bond dissociation enthalpy (kcal/mol) |
| --- | --- | --- |
| C-Br | N#C[CH]CF + bromine atom ([Br]) | 58.4 |
| C-C | N#C[CH]Br + [CH2]F | 81.3 |
| C-H | N#C[C](Br)CF + hydrogen atom ([H]) | 91.1 |
| C-H | N#CC(Br)[CH]F + hydrogen atom ([H]) | 98.0 |
| C-F | [CH2]C(Br)C#N + fluorine atom ([F]) | 108.9 |
| C-C | [C]#N + FC[CH]Br | 112.7 |

C=CCN=CCC(C)=O

| bond | radicals formed | bond dissociation enthalpy (kcal/mol) |
| --- | --- | --- |
| C-N | allyl radical ([CH2]C=C) + CC(=O)CC=[N] | 60.3 |
| C-C | [CH2]C=NCC=C + acetyl radical (C[C]=O) | 71.7 |
| C-H | C=C[CH]N=CCC(C)=O + hydrogen atom ([H]) | 77.0 |
| C-C | [CH]=NCC=C + [CH2]C(C)=O | 83.8 |
| C-C | C=CCN=CC[C]=O + methyl radical ([CH3]) | 84.6 |
| C-H | C=CCN=C[CH]C(C)=O + hydrogen atom ([H]) | 84.8 |
| C-C | vinyl radical ([CH]=C) + [CH2]N=CCC(C)=O | 88.0 |
| C-H | [CH2]C(=O)CC=NCC=C + hydrogen atom ([H]) | 96.1 |
| C-H | C=CCN=[C]CC(C)=O + hydrogen atom ([H]) | 97.4 |
| C-H | C=[C]CN=CCC(C)=O + hydrogen atom ([H]) | 108.6 |
| C-H | [CH]=CCN=CCC(C)=O + hydrogen atom ([H]) | 111.5 |

CC(C)C(N)C(=O)NCCc1ccccc1

| bond | radicals formed | bond dissociation enthalpy (kcal/mol) |
| --- | --- | --- |
| C-C | isopropyl radical (C[CH]C) + N[CH]C(=O)NCCc1ccccc1 | 71.3 |
| C-C | [CH2]NC(=O)C(N)C(C)C + benzyl radical ([CH2]c1ccccc1) | 71.4 |
| C-C | CC(C)[CH]N + O=[C]NCCc1ccccc1 | 83.0 |
| C-N | CC(C)[CH]C(=O)NCCc1ccccc1 + amino radical ([NH2]) | 84.4 |
| C-H | CC(C)[C](N)C(=O)NCCc1ccccc1 + hydrogen atom ([H]) | 85.1 |
| C-C | methyl radical ([CH3]) + C[CH]C(N)C(=O)NCCc1ccccc1 | 87.1 |
| C-H | CC(C)C(N)C(=O)NC[CH]c1ccccc1 + hydrogen atom ([H]) | 91.0 |
| C-H | CC(C)C(N)C(=O)N[CH]Cc1ccccc1 + hydrogen atom ([H]) | 93.1 |
| C-H | C[C](C)C(N)C(=O)NCCc1ccccc1 + hydrogen atom ([H]) | 96.2 |
| C-N | CC(C)C(N)[C]=O + [NH]CCc1ccccc1 | 98.9 |
| C-N | CC(C)C(N)C([NH])=O + [CH2]Cc1ccccc1 | 99.2 |
| N-H | CC(C)C([NH])C(=O)NCCc1ccccc1 + hydrogen atom ([H]) | 100.3 |
| C-H | [CH2]C(C)C(N)C(=O)NCCc1ccccc1 + hydrogen atom ([H]) | 101.7 |
| C-C | [CH2]CNC(=O)C(N)C(C)C + phenyl radical ([c]1ccccc1) | 104.2 |
| N-H | CC(C)C(N)C(=O)[N]CCc1ccccc1 + hydrogen atom ([H]) | 109.4 |
| C-H | CC(C)C(N)C(=O)NCCc1c[c]ccc1 + hydrogen atom ([H]) | 111.7 |
| C-H | CC(C)C(N)C(=O)NCCc1[c]cccc1 + hydrogen atom ([H]) | 112.2 |
| C-H | CC(C)C(N)C(=O)NCCc1cc[c]cc1 + hydrogen atom ([H]) | 112.9 |

CC(C)C1CCC(C=NO)CCC1C(=O)Cc1ncns1

| bond | radicals formed | bond dissociation enthalpy (kcal/mol) |
| --- | --- | --- |
| N-O | CC(C)C1CCC(C=[N])CCC1C(=O)Cc1ncns1 + hydroxyl radical ([OH]) | 61.2 |
| C-C | CC(C)C1CCC(C=NO)CCC1[C]=O + [CH2]c1ncns1 | 73.0 |
| C-H | CC(C)C1CC[C](C=NO)CCC1C(=O)Cc1ncns1 + hydrogen atom ([H]) | 81.5 |
| C-C | CC(C)C1[CH]CCC(C=NO)CC1 + O=[C]Cc1ncns1 | 82.6 |
| C-H | CC(C)C1CCC(C=NO)CCC1C(=O)[CH]c1ncns1 + hydrogen atom ([H]) | 84.2 |
| O-H | CC(C)C1CCC(C=N[O])CCC1C(=O)Cc1ncns1 + hydrogen atom ([H]) | 84.9 |
| C-C | isopropyl radical (C[CH]C) + O=C(Cc1ncns1)C1[CH]CCC(C=NO)CC1 | 85.4 |
| C-H | CC(C)C1CCC(C=NO)CC[C]1C(=O)Cc1ncns1 + hydrogen atom ([H]) | 86.9 |
| C-C | methyl radical ([CH3]) + C[CH]C1CCC(C=NO)CCC1C(=O)Cc1ncns1 | 87.8 |
| C-C | CC(C)C1CC[CH]CCC1C(=O)Cc1ncns1 + [CH]=NO | 93.8 |
| C-H | CC(C)[C]1CCC(C=NO)CCC1C(=O)Cc1ncns1 + hydrogen atom ([H]) | 94.8 |
| C-H | CC(C)C1CCC(C=NO)C[CH]C1C(=O)Cc1ncns1 + hydrogen atom ([H]) | 95.2 |
| C-H | C[C](C)C1CCC(C=NO)CCC1C(=O)Cc1ncns1 + hydrogen atom ([H]) | 95.9 |
| C-H | CC(C)C1CCC(C=NO)[CH]CC1C(=O)Cc1ncns1 + hydrogen atom ([H]) | 96.7 |
| C-H | CC(C)C1[CH]CC(C=NO)CCC1C(=O)Cc1ncns1 + hydrogen atom ([H]) | 97.1 |
| C-H | CC(C)C1C[CH]C(C=NO)CCC1C(=O)Cc1ncns1 + hydrogen atom ([H]) | 97.3 |
| C-C | [CH2]C(=O)C1CCC(C=NO)CCC1C(C)C + [c]1ncns1 | 100.6 |
| C-H | [CH2]C(C)C1CCC(C=NO)CCC1C(=O)Cc1ncns1 + hydrogen atom ([H]) | 101.9 |
| C-H | CC(C)C1CCC([C]=NO)CCC1C(=O)Cc1ncns1 + hydrogen atom ([H]) | 103.6 |
| C-H | CC(C)C1CCC(C=NO)CCC1C(=O)Cc1n[c]ns1 + hydrogen atom ([H]) | 113.5 |

NNC1OCNC1C=O

| bond | radicals formed | bond dissociation enthalpy (kcal/mol) |
| --- | --- | --- |
| N-N | amino radical ([NH2]) + [NH]C1OCNC1C=O | 68.3 |
| C-N | [NH]N + O=CC1[CH]OCN1 | 70.0 |
| C-H | NNC1OCN[C]1C=O + hydrogen atom ([H]) | 79.0 |
| C-C | NNC1[CH]NCO1 + formyl radical ([CH]=O) | 79.3 |
| N-H | N[N]C1OCNC1C=O + hydrogen atom ([H]) | 82.4 |
| N-H | [NH]NC1OCNC1C=O + hydrogen atom ([H]) | 83.1 |
| C-H | NNC1OCNC1[C]=O + hydrogen atom ([H]) | 90.9 |
| C-H | NN[C]1OCNC1C=O + hydrogen atom ([H]) | 95.0 |
| N-H | NNC1OC[N]C1C=O + hydrogen atom ([H]) | 95.1 |
| C-H | NNC1O[CH]NC1C=O + hydrogen atom ([H]) | 95.8 |